**Enthalpies of isomers (calculated, isolated molecules, 298.15 K)**

C5H10O3Si (±1.7 kJ/mol):

isomer,relative enthalpy (kJ/mol)
CC(=O)O[C@H](C=O)C[SiH3],83.7
O=C[C@H](O)CC(=O)C[SiH3],115.8
C=C(C)CO[SiH2]C(=O)O,0.0
CO[C@H]1COC(=O)[C@H]1[SiH3],111.1

C11H17F (±0.9 kJ/mol):

isomer,relative enthalpy (kJ/mol)
C=C[C@H](CF)C[C@@H](C=C)C(=C)C,0.0
C=C[C@H](CF)C[C@H](C=C)C(=C)C,3.7

C6H13NO2S (±0.8 kJ/mol):

isomer,relative enthalpy (kJ/mol)
CC(=O)CC[C@H](N)[S@@](C)=O,1.3
CC(=O)CC[C@H](N)[S@](C)=O,0.0